Computed geometry (isolated molecules, Å, at the energy minimum)

47
C16H23N5O2S
H -1.80 0.90 -0.65
C -4.96 1.59 2.14
H -4.33 2.08 4.17
C 2.01 -2.44 -2.50
S -4.03 1.63 0.58
H 0.82 -0.12 1.61
H 2.17 2.50 -0.50
C -0.92 0.90 -0.00
C 2.82 -1.39 1.15
C -2.50 2.29 1.43
C -1.38 1.25 1.42
H 2.76 -1.39 2.24
H 3.80 -3.51 -3.07
N -2.88 2.66 2.78
N -0.34 -0.46 -0.12
H -1.74 0.35 1.91
H -2.18 3.19 0.90
N 0.81 -4.62 -3.70
C 1.95 0.37 -0.12
C 2.78 -1.31 -1.89
H 0.10 1.87 -1.63
H 3.94 -0.07 0.07
H -3.44 0.76 3.43
C -3.90 1.73 3.24
H -0.98 -3.77 -3.23
C 0.64 -2.52 -2.55
H 0.01 -1.76 -2.10
H 3.55 -2.12 0.81
C 0.91 -0.49 0.57
H 1.52 2.08 1.08
H -0.32 2.94 -0.33
H -5.51 0.65 2.20
H 2.75 0.76 -2.06
C 2.72 -3.51 -3.07
H -0.98 -1.11 0.32
H -3.27 3.59 2.77
C 2.10 0.01 -1.62
O 1.54 -1.75 0.61
C 1.50 1.82 0.02
N 3.12 -0.02 0.67
O 3.97 -1.45 -1.68
H -0.56 1.65 2.02
H 1.13 0.06 -2.11
C 0.07 1.95 -0.55
N 2.14 -4.56 -3.65
C 0.09 -3.64 -3.16
H -5.67 2.42 2.17

Structure: O=C(C[C@@]12CC[C@H](C[C@@H]3NCCS3)N[C@H]1OCN2)c1ccnnc1